Geometry (computed, isolated molecules, Å, at the energy minimum)

21
C6H6N6O3
N 2.00 -0.13 -1.11
O -3.17 1.40 -1.32
C 0.24 1.15 -2.11
O -1.02 1.76 -1.83
H 3.44 -1.24 -0.14
N -2.02 -0.37 -1.97
N 1.88 -0.84 1.15
C 2.48 -0.75 -0.04
C -2.01 0.91 -1.72
C 0.61 -0.94 3.44
N 0.12 0.45 0.22
C 0.81 0.45 -0.91
O 0.02 -0.23 2.34
H -0.11 -0.83 4.25
H 0.15 0.45 -2.93
H 1.57 -0.50 3.71
N -3.31 -0.73 -1.70
H 0.74 -1.99 3.19
N -4.02 0.23 -1.33
C 0.71 -0.22 1.21
H 0.90 1.97 -2.40

Structure: COc1ncnc(COc2nnno2)n1

25
C9H6FN3O4S2
H -4.96 2.34 -1.10
H 2.98 -2.86 -2.11
S 1.54 -2.09 1.32
C -1.93 1.55 -0.33
S -3.79 0.21 -1.48
C 1.13 -1.41 -0.29
C -0.67 1.88 0.22
C -2.17 0.29 -0.89
N -3.00 2.43 -0.39
O 1.37 -3.50 1.23
O 2.68 -2.70 -1.21
C 0.28 0.87 0.19
N 1.68 -1.75 -1.39
C 0.05 -0.40 -0.35
H 3.32 -0.81 1.68
H -1.36 -1.68 -1.31
O 0.62 3.63 1.20
F 1.50 1.10 0.67
H 3.70 -2.25 0.85
C -4.01 1.85 -0.95
H -1.33 3.87 0.76
C -0.44 3.23 0.77
C -1.18 -0.70 -0.90
O 0.83 -1.30 2.27
N 3.12 -1.80 1.54

Structure: NS(=O)(=O)/C(=N\O)c1cc2scnc2c(C=O)c1F

10
C2H6SSi
H -1.89 1.32 -0.76
Si -1.27 -0.01 -0.66
H 1.16 0.75 -1.04
C 0.56 0.15 -0.36
H -1.52 -0.76 -1.91
H -1.83 -0.74 0.49
H 0.37 -0.03 1.84
S 1.37 -1.42 0.08
C 1.08 0.08 1.03
H 1.97 0.65 1.27

Structure: [SiH3][C@H]1CS1

39
C17H21N
H 1.42 -0.11 -0.58
C -1.92 0.14 -0.28
H 1.66 4.77 0.14
C 0.61 1.80 -1.13
C -1.69 -2.35 0.24
H 0.02 3.84 -1.45
H -2.07 2.15 -1.02
H 1.60 -1.06 3.29
C 2.38 -2.14 1.62
H -0.12 0.26 -2.42
C 1.36 -1.57 2.37
H -3.05 1.23 1.03
C 0.04 -1.66 1.94
H -3.93 0.31 0.02
H -0.50 1.89 -2.95
H 3.20 3.26 1.37
H 2.86 -3.25 -0.16
C 1.61 3.70 -0.02
C -0.28 -2.31 0.75
C 2.08 -2.80 0.43
N -3.08 0.32 0.58
C 0.75 -2.88 0.00
C -1.95 -1.29 -0.82
C 0.69 3.17 -0.91
H -2.57 0.92 -2.18
C -0.43 1.25 -2.07
H -1.90 -3.34 -0.18
H -2.39 -2.20 1.07
H -1.04 0.25 0.35
C 2.40 1.48 0.47
C 1.47 0.96 -0.43
H -1.21 -1.40 -1.62
H 3.06 0.81 1.00
C 2.47 2.85 0.67
H 3.41 -2.08 1.95
H 0.52 -3.40 -0.92
C -1.82 1.16 -1.42
H -0.75 -1.21 2.53
H -2.93 -1.46 -1.28

Structure: NC(CCc1ccccc1)CCc1ccccc1